# Conformers, computed (gas phase, atoms numbered as in the SMILES, hydrogens last, machine-learned potential, ±0.4 kJ/mol)

## CSc1cc(C(=O)O)cc(C(C)(C)C)c1

conformer	shape	ΔE (kJ/mol)
1	C1-S2-C3-C4 1°; C4-C5-C6-O7 -1°; C5-C6-O8-H20 -180°; C9-C10-C11-C12 -61°	0.00
2	C1-S2-C3-C4 -54°; C4-C5-C6-O7 -180°; C5-C6-O8-H20 -180°; C9-C10-C11-C12 0°	5.46
3	C1-S2-C3-C4 127°; C4-C5-C6-O7 -179°; C5-C6-O8-H20 -180°; C9-C10-C11-C12 -1°	6.36
4	C1-S2-C3-C4 5°; C4-C5-C6-O7 158°; C5-C6-O8-H20 -8°; C9-C10-C11-C12 -61°	26.28
5	C1-S2-C3-C4 -127°; C4-C5-C6-O7 160°; C5-C6-O8-H20 -6°; C9-C10-C11-C12 -179°	29.35

## CSc1cc(C(C)=O)cc(C(C)=O)c1

conformer	shape	ΔE (kJ/mol)
1	C1-S2-C3-C4 -1°; C4-C5-C6-C7 -180°; C9-C10-C11-C12 180°	0.00
2	C1-S2-C3-C4 -3°; C4-C5-C6-C7 180°; C9-C10-C11-C12 0°	2.95
3	C1-S2-C3-C4 -83°; C4-C5-C6-C7 -1°; C9-C10-C11-C12 -1°	8.60

## CSc1cc(C(C)C)cc(C(C)C)c1

conformer	shape	ΔE (kJ/mol)
1	C1-S2-C3-C4 -2°; C4-C5-C6-C7 -69°; C9-C10-C11-C12 -65°	0.00
2	C1-S2-C3-C4 -173°; C4-C5-C6-C7 -62°; C9-C10-C11-C12 -114°	0.43
3	C1-S2-C3-C4 4°; C4-C5-C6-C7 -114°; C9-C10-C11-C12 -114°	0.62

## CSc1cc(C2CC2)cc(C(F)(F)F)c1

conformer	shape	ΔE (kJ/mol)
1	C1-S2-C3-C4 179°; C4-C5-C6-C7 -144°; C9-C10-C11-F12 26°	0.00
2	C1-S2-C3-C4 -179°; C4-C5-C6-C7 62°; C9-C10-C11-F12 -73°	4.99
3	C1-S2-C3-C4 -58°; C4-C5-C6-C7 143°; C9-C10-C11-F12 -32°	6.36
4	C1-S2-C3-C4 53°; C4-C5-C6-C7 -34°; C9-C10-C11-F12 -31°	6.47

## CSc1cc(CO)cc(S(C)(=O)=O)c1

conformer	shape	ΔE (kJ/mol)
1	C1-S2-C3-C4 180°; C4-C5-C6-O7 34°; C5-C6-O7-H21 63°; C8-C9-S10-C11 -88°	0.00
2	C1-S2-C3-C4 -178°; C4-C5-C6-O7 -118°; C5-C6-O7-H21 59°; C8-C9-S10-C11 -85°	1.24
3	C1-S2-C3-C4 -178°; C4-C5-C6-O7 -159°; C5-C6-O7-H21 -170°; C8-C9-S10-C11 -83°	2.71
4	C1-S2-C3-C4 -1°; C4-C5-C6-O7 0°; C5-C6-O7-H21 -180°; C8-C9-S10-C11 91°	3.11

## CSc1cc(Cc2ccccc2)cc(N(C)C)c1

conformer	shape	ΔE (kJ/mol)
1	C1-S2-C3-C4 4°; C4-C5-C6-C7 -48°; C5-C6-C7-C8 -62°; C13-C14-N15-C16 -165°	0.00
2	C1-S2-C3-C4 3°; C4-C5-C6-C7 -31°; C5-C6-C7-C8 -71°; C13-C14-N15-C16 -18°	0.18
3	C1-S2-C3-C4 0°; C4-C5-C6-C7 -141°; C5-C6-C7-C8 -108°; C13-C14-N15-C16 -18°	0.59
4	C1-S2-C3-C4 -5°; C4-C5-C6-C7 -120°; C5-C6-C7-C8 -133°; C13-C14-N15-C16 165°	1.18
5	C1-S2-C3-C4 2°; C4-C5-C6-C7 -89°; C5-C6-C7-C8 -2°; C13-C14-N15-C16 165°	1.75